Calculated positions (Å), relaxed molecules. Atoms in the order of the SMILES, hydrogens last

N[C@@H](CCO)C[N+](=O)[O-]

Bonds of each atom but hydrogen, with their lengths:
N1: C2 1.467, H10 1.014, H11 1.013
C2: N1 1.467, C3 1.528, C6 1.525, H12 1.095
C3: C2 1.528, C4 1.523, H13 1.092, H14 1.093
C4: C3 1.523, O5 1.416, H15 1.095, H16 1.087
O5: C4 1.416, H17 0.964
C6: C2 1.525, N7 1.489, H18 1.087, H19 1.084
N7: C6 1.489, O8 1.221, O9 1.222
O8: N7 1.221
O9: N7 1.222

Angles: N1–C2–C3 110°, N1–C2–C6 106°, C3–C2–C6 113°, C2–C3–C4 116°, C3–C4–O5 113°, C2–C6–N7 110°, C6–N7–O8 118°, C6–N7–O9 117°, O8–N7–O9 125°

N1: at (-1.138, -0.588, 1.318)
C2: at (-0.323, -0.781, 0.114)
C3: at (-0.671, 0.275, -0.934)
C4: at (-0.458, 1.721, -0.507)
O5: at (-1.318, 2.127, 0.542)
C6: at (1.131, -0.710, 0.570)
N7: at (2.029, -0.949, -0.593)
O8: at (2.657, 0.001, -1.034)
O9: at (2.048, -2.082, -1.051)
H10: at (-0.983, -1.341, 1.979)
H11: at (-2.120, -0.618, 1.070)
H12: at (-0.470, -1.768, -0.336)
H13: at (-0.078, 0.083, -1.831)
H14: at (-1.719, 0.142, -1.215)
H15: at (0.591, 1.889, -0.241)
H16: at (-0.676, 2.371, -1.351)
H17: at (-1.234, 1.466, 1.239)
H18: at (1.347, -1.499, 1.286)
H19: at (1.386, 0.262, 0.977)

COC1(C)OCCO1

Bonds of each atom but hydrogen, with their lengths:
C1: O2 1.419, H9 1.090, H10 1.084, H11 1.090
O2: C1 1.419, C3 1.377
C3: O2 1.377, C4 1.507, O5 1.419, O8 1.415
C4: C3 1.507, H12 1.088, H13 1.086, H14 1.086
O5: C3 1.419, C6 1.420
C6: O5 1.420, C7 1.513, H15 1.093, H16 1.087
C7: C6 1.513, O8 1.416, H17 1.087, H18 1.093
O8: C3 1.415, C7 1.416

Angles: C1–O2–C3 115°, O2–C3–C4 107°, O2–C3–O5 112°, O2–C3–O8 110°, C4–C3–O5 110°, C4–C3–O8 112°, O5–C3–O8 106°, C3–O5–C6 109°, O5–C6–C7 102°, C6–C7–O8 102°, C3–O8–C7 108°

C1: at (1.575, -1.411, -0.709)
O2: at (1.596, -0.421, 0.308)
C3: at (0.422, 0.284, 0.455)
C4: at (0.660, 1.341, 1.503)
O5: at (0.011, 0.896, -0.758)
C6: at (-1.206, 0.304, -1.187)
C7: at (-1.784, -0.217, 0.111)
O8: at (-0.620, -0.602, 0.819)
H9: at (1.405, -0.958, -1.686)
H10: at (2.554, -1.877, -0.693)
H11: at (0.810, -2.160, -0.507)
H12: at (-0.271, 1.868, 1.700)
H13: at (1.013, 0.869, 2.415)
H14: at (1.404, 2.046, 1.143)
H15: at (-1.011, -0.508, -1.892)
H16: at (-1.813, 1.067, -1.667)
H17: at (-2.423, -1.089, -0.002)
H18: at (-2.322, 0.568, 0.649)

COC(=O)/C=N/OC(=O)CC(C)=O

Bonds of each atom but hydrogen, with their lengths:
C1: O2 1.435, H14 1.086, H15 1.086, H16 1.082
O2: C1 1.435, C3 1.336
C3: O2 1.336, O4 1.202, C5 1.490
O4: C3 1.202
C5: C3 1.490, N6 1.273, H17 1.083
N6: C5 1.273, O7 1.387
O7: N6 1.387, C8 1.387
C8: O7 1.387, O9 1.190, C10 1.504
O9: C8 1.190
C10: C8 1.504, C11 1.525, H18 1.088, H19 1.089
C11: C10 1.525, C12 1.499, O13 1.208
C12: C11 1.499, H20 1.092, H21 1.086, H22 1.089
O13: C11 1.208

Angles: C1–O2–C3 114°, O2–C3–O4 125°, O2–C3–C5 109°, O4–C3–C5 126°, C3–C5–N6 116°, C5–N6–O7 111°, N6–O7–C8 112°, O7–C8–O9 117°, O7–C8–C10 116°, O9–C8–C10 126°, C8–C10–C11 112°, C10–C11–C12 116°, C10–C11–O13 120°, C12–C11–O13 123°

C1: at (2.765, -3.265, -0.105)
O2: at (2.424, -2.123, 0.695)
C3: at (1.315, -1.489, 0.304)
O4: at (0.624, -1.814, -0.624)
C5: at (1.074, -0.322, 1.198)
N6: at (0.033, 0.368, 0.953)
O7: at (-0.081, 1.424, 1.845)
C8: at (-1.174, 2.232, 1.569)
O9: at (-1.353, 3.166, 2.284)
C10: at (-2.031, 1.823, 0.403)
C11: at (-1.262, 1.876, -0.913)
C12: at (-1.676, 0.889, -1.963)
O13: at (-0.382, 2.688, -1.072)
H14: at (1.955, -3.988, -0.086)
H15: at (2.947, -2.958, -1.131)
H16: at (3.661, -3.675, 0.342)
H17: at (1.763, -0.093, 2.002)
H18: at (-2.434, 0.825, 0.563)
H19: at (-2.854, 2.534, 0.355)
H20: at (-1.346, -0.101, -1.642)
H21: at (-1.210, 1.140, -2.911)
H22: at (-2.760, 0.866, -2.065)

C=C[C@@H](N/C=C\CCO)c1ccncc1

Bonds of each atom but hydrogen, with their lengths:
C1: C2 1.331, H16 1.080, H17 1.081
C2: C1 1.331, C3 1.508, H18 1.085
C3: C2 1.508, N4 1.451, C10 1.516, H19 1.096
N4: C3 1.451, C5 1.386, H20 1.010
C5: N4 1.386, C6 1.343, H21 1.083
C6: C5 1.343, C7 1.500, H22 1.082
C7: C6 1.500, C8 1.523, H23 1.091, H24 1.095
C8: C7 1.523, O9 1.419, H25 1.094, H26 1.089
O9: C8 1.419, H27 0.962
C10: C3 1.516, C11 1.390, C15 1.391
C11: C10 1.390, C12 1.391, H28 1.080
C12: C11 1.391, N13 1.333, H29 1.082
N13: C12 1.333, C14 1.337
C14: N13 1.337, C15 1.388, H30 1.083
C15: C10 1.391, C14 1.388, H31 1.082

Angles: C1–C2–C3 125°, C2–C3–N4 115°, C2–C3–C10 112°, N4–C3–C10 109°, C3–N4–C5 119°, N4–C5–C6 127°, C5–C6–C7 125°, C6–C7–C8 113°, C7–C8–O9 112°, C3–C10–C11 122°, C3–C10–C15 121°, C11–C10–C15 118°, C10–C11–C12 119°, C11–C12–N13 124°, C12–N13–C14 117°, N13–C14–C15 124°, C10–C15–C14 119°

C1: at (0.475, -0.356, -2.750)
C2: at (-0.575, -0.907, -2.145)
C3: at (-0.750, -1.026, -0.652)
N4: at (0.364, -0.542, 0.141)
C5: at (1.545, -1.268, 0.152)
C6: at (2.788, -0.777, 0.289)
C7: at (3.133, 0.681, 0.350)
C8: at (3.023, 1.264, 1.753)
O9: at (1.691, 1.211, 2.239)
C10: at (-2.013, -0.332, -0.183)
C11: at (-2.432, 0.874, -0.732)
C12: at (-3.573, 1.485, -0.222)
N13: at (-4.310, 0.979, 0.767)
C14: at (-3.899, -0.182, 1.287)
C15: at (-2.771, -0.865, 0.855)
H16: at (0.533, -0.307, -3.827)
H17: at (1.307, 0.043, -2.186)
H18: at (-1.386, -1.314, -2.740)
H19: at (-0.859, -2.090, -0.415)
H20: at (0.461, 0.463, 0.176)
H21: at (1.393, -2.338, 0.080)
H22: at (3.590, -1.498, 0.373)
H23: at (4.151, 0.831, -0.014)
H24: at (2.473, 1.259, -0.305)
H25: at (3.702, 0.740, 2.432)
H26: at (3.296, 2.318, 1.747)
H27: at (1.438, 0.285, 2.294)
H28: at (-1.888, 1.331, -1.546)
H29: at (-3.914, 2.426, -0.634)
H30: at (-4.507, -0.585, 2.088)
H31: at (-2.487, -1.798, 1.323)